**Calculated electron affinities of radicals (gas phase, 298.15 K, machine-learned potential, ±3 kJ/mol)**

radical	anion	electron affinity (kJ/mol)
O=C(CCl)N(B(OCCO)OC(F)F)C1C[N]CC1F	O=C(CCl)N(B(OCCO)OC(F)F)C1C[N-]CC1F	126.8
C=CN1CCC(C2CC2)[CH]C1=O	C=CN1CCC(C2CC2)[CH-]C1=O	172.3
O=C([CH]Cl)N(B(OCCO)OC(F)F)C1CNCC1F	O=C([CH-]Cl)N(B(OCCO)OC(F)F)C1CNCC1F	232.4
[CH2]S(=O)(=O)c1cccc(C(=O)Nc2ccncc2OCC)c1	[CH2-]S(=O)(=O)c1cccc(C(=O)Nc2ccncc2OCC)c1	266.0
CCOc1cnccc1[N]C(=O)c1cccc(S(C)(=O)=O)c1	CCOc1cnccc1[N-]C(=O)c1cccc(S(C)(=O)=O)c1	335.0